Bond lengths and angles (computed, isolated molecules, atoms numbered as in the SMILES, hydrogens last):

**CN(C)/C=C/C=C\C=C/c1ccccc1**

bond: length (Å)
C1-N2: 1.449
N2-C3: 1.444
N2-C4: 1.375
C4=C5: 1.352
C5-C6: 1.443
C6=C7: 1.354
C7-C8: 1.447
C8=C9: 1.350
C9-C10: 1.468
C10:C11: 1.400
C11:C12: 1.390
C12:C13: 1.391
C13:C14: 1.391
C14:C15: 1.388
C15:C10: 1.400
C1-H16: 1.088
C1-H17: 1.088
C1-H18: 1.096
C3-H19: 1.097
C3-H20: 1.087
C3-H21: 1.088
C4-H22: 1.084
C5-H23: 1.080
C6-H24: 1.085
C7-H25: 1.081
C8-H26: 1.083
C9-H27: 1.084
C11-H28: 1.081
C12-H29: 1.081
C13-H30: 1.081
C14-H31: 1.081
C15-H32: 1.082

angle: value (degrees)
C1-N2-C3: 114.9
C1-N2-C4: 116.6
C3-N2-C4: 117.5
N2-C4-C5: 127.0
C4-C5-C6: 120.9
C5-C6-C7: 126.9
C6-C7-C8: 124.7
C7-C8-C9: 127.1
C8-C9-C10: 127.8
C9-C10-C11: 122.9
C9-C10-C15: 118.9
C11-C10-C15: 118.2
C10-C11-C12: 120.7
C11-C12-C13: 120.4

**CN(C)/C=C/C=C\C=C\c1ccccc1**

bond: length (Å)
C1-N2: 1.444
N2-C3: 1.449
N2-C4: 1.376
C4=C5: 1.352
C5-C6: 1.443
C6=C7: 1.354
C7-C8: 1.443
C8=C9: 1.348
C9-C10: 1.462
C10:C11: 1.399
C11:C12: 1.390
C12:C13: 1.389
C13:C14: 1.393
C14:C15: 1.387
C15:C10: 1.401
C1-H16: 1.087
C1-H17: 1.098
C1-H18: 1.088
C3-H19: 1.088
C3-H20: 1.088
C3-H21: 1.096
C4-H22: 1.084
C5-H23: 1.081
C6-H24: 1.085
C7-H25: 1.084
C8-H26: 1.083
C9-H27: 1.086
C11-H28: 1.083
C12-H29: 1.081
C13-H30: 1.081
C14-H31: 1.081
C15-H32: 1.081

angle: value (degrees)
C1-N2-C3: 114.7
C1-N2-C4: 117.4
C3-N2-C4: 116.3
N2-C4-C5: 127.1
C4-C5-C6: 120.9
C5-C6-C7: 126.8
C6-C7-C8: 125.7
C7-C8-C9: 123.1
C8-C9-C10: 126.4
C9-C10-C11: 119.0
C9-C10-C15: 123.0
C11-C10-C15: 118.0
C10-C11-C12: 121.2
C11-C12-C13: 120.1

**CN(C)/C=C/C=C/C=C/c1ccco1**

bond: length (Å)
C1-N2: 1.444
N2-C3: 1.449
N2-C4: 1.377
C4=C5: 1.352
C5-C6: 1.441
C6=C7: 1.351
C7-C8: 1.440
C8=C9: 1.349
C9-C10: 1.438
C10:C11: 1.366
C11:C12: 1.429
C12:C13: 1.355
C13:O14: 1.360
O14:C10: 1.365
C1-H15: 1.088
C1-H16: 1.098
C1-H17: 1.087
C3-H18: 1.096
C3-H19: 1.088
C3-H20: 1.088
C4-H21: 1.084
C5-H22: 1.082
C6-H23: 1.086
C7-H24: 1.086
C8-H25: 1.084
C9-H26: 1.083
C11-H27: 1.076
C12-H28: 1.075
C13-H29: 1.074

angle: value (degrees)
C1-N2-C3: 114.5
C1-N2-C4: 117.2
C3-N2-C4: 115.8
N2-C4-C5: 127.3
C4-C5-C6: 121.5
C5-C6-C7: 124.8
C6-C7-C8: 123.4
C7-C8-C9: 123.8
C8-C9-C10: 124.6
C9-C10-C11: 132.1
C9-C10-O14: 118.3
C11-C10-O14: 109.6
C10-C11-C12: 106.6
C11-C12-C13: 105.9